Calculated conformers (gas phase, atoms numbered as in the SMILES, hydrogens last, ±0.1 kcal/mol)

O=C(O)C/C=C\C(=O)OC[N+](=O)[O-]

conformer	shape	ΔE (kcal/mol)
1	O1-C2-O3-H14 0°; O1-C2-C4-C5 -2°; C2-C4-C5-C6 -177°; C5-C6-C7-O8 0°; C6-C7-O9-C10 177°	0.00
2	O1-C2-O3-H14 0°; O1-C2-C4-C5 -5°; C2-C4-C5-C6 -175°; C5-C6-C7-O8 -5°; C6-C7-O9-C10 -177°	0.00
3	O1-C2-O3-H14 1°; O1-C2-C4-C5 -5°; C2-C4-C5-C6 -72°; C5-C6-C7-O8 0°; C6-C7-O9-C10 178°	0.93
4	O1-C2-O3-H14 1°; O1-C2-C4-C5 -6°; C2-C4-C5-C6 -68°; C5-C6-C7-O8 -4°; C6-C7-O9-C10 178°	0.93
5	O1-C2-O3-H14 179°; O1-C2-C4-C5 -98°; C2-C4-C5-C6 -93°; C5-C6-C7-O8 21°; C6-C7-O9-C10 177°; hydrogen bond O3-H···O8 1.83 Å	1.35

O=C(O)CCOC(=O)/C=C\C(F)(F)F

conformer	shape	ΔE (kcal/mol)
1	O1-C2-O3-H15 0°; O1-C2-C4-C5 -21°; C2-C4-C5-O6 -68°; C4-C5-O6-C7 179°; C5-O6-C7-O8 0°	0.00
2	O1-C2-O3-H15 0°; O1-C2-C4-C5 1°; C2-C4-C5-O6 -175°; C4-C5-O6-C7 -80°; C5-O6-C7-O8 0°	0.34
3	O1-C2-O3-H15 -1°; O1-C2-C4-C5 -18°; C2-C4-C5-O6 -69°; C4-C5-O6-C7 177°; C5-O6-C7-O8 2°	0.38
4	O1-C2-O3-H15 0°; O1-C2-C4-C5 -1°; C2-C4-C5-O6 -175°; C4-C5-O6-C7 -82°; C5-O6-C7-O8 4°	0.60
5	O1-C2-O3-H15 1°; O1-C2-C4-C5 25°; C2-C4-C5-O6 69°; C4-C5-O6-C7 83°; C5-O6-C7-O8 -5°	0.71

O=C(O)CCOC(=O)/C=C/C1CC1

conformer	shape	ΔE (kcal/mol)
1	O1-C2-O3-H14 6°; O1-C2-C4-C5 -102°; C2-C4-C5-O6 70°; C4-C5-O6-C7 -92°; C5-O6-C7-O8 -1°	0.00
2	O1-C2-O3-H14 0°; O1-C2-C4-C5 2°; C2-C4-C5-O6 -173°; C4-C5-O6-C7 -79°; C5-O6-C7-O8 1°	0.59
3	O1-C2-O3-H14 0°; O1-C2-C4-C5 1°; C2-C4-C5-O6 -175°; C4-C5-O6-C7 -79°; C5-O6-C7-O8 0°	0.63
4	O1-C2-O3-H14 180°; O1-C2-C4-C5 120°; C2-C4-C5-O6 133°; C4-C5-O6-C7 -74°; C5-O6-C7-O8 1°; hydrogen bond O3-H···O8 1.81 Å	0.98
5	O1-C2-O3-H14 6°; O1-C2-C4-C5 -101°; C2-C4-C5-O6 69°; C4-C5-O6-C7 -92°; C5-O6-C7-O8 -1°	1.67